## Calculated acidities (gas phase, 298.15 K, ±1.8 kJ/mol)

### C=C(C)COS(=O)(=O)O

ion formed: atom | deprotonation enthalpy (kJ/mol)
C=C(C)COS(=O)(=O)[O-]: O | 1307

### O=C(C[SiH3])OO

O=C([CH-][SiH3])OO: C | 1445
O=C(C[SiH3])O[O-]: O | 1470

### CC=CO

CC=C[O-]: O | 1497